Computed proton affinities (isolated molecules, 298.15 K, ±2 kJ/mol)

NC(=O)C(CNc1ccc(CCO)cc1)S(=O)(=O)c1nnsn1

ion formed: atom | proton affinity (kJ/mol)
NC(=O)C(C[NH2+]c1ccc(CCO)cc1)S(=O)(=O)c1nnsn1: N | 942
NC(=O)C(CNc1ccc(CCO)cc1)S(=O)(=O)c1n[nH+]sn1: N | 859
NC(=O)C(CNc1ccc(CCO)cc1)S(=O)(=O)c1nsn[nH+]1: N | 853

CSCOS(=O)(=O)c1ccccc1

C[SH+]COS(=O)(=O)c1ccccc1: S | 829
CSCOS(=O)(=[OH+])c1ccccc1: O | 819
CSC[OH+]S(=O)(=O)c1ccccc1: O | 779

N#CCCC(=O)Cc1ccc(F)cc1

N#CCCC(=[OH+])Cc1ccc(F)cc1: O | 823
[NH+]#CCCC(=O)Cc1ccc(F)cc1: N | 821

CC(=O)CCNC(=O)CN

CC(=O)CCNC(=O)C[NH3+]: N | 949
CC(=O)CCNC(=[OH+])CN: O | 947

CSN1CCC([N+](=O)[O-])C1

CS[NH+]1CCC([N+](=O)[O-])C1: N | 906
C[SH+]N1CCC([N+](=O)[O-])C1: S | 850

Nc1cncc(O)c1

Nc1c[nH+]cc(O)c1: N | 953
[NH3+]c1cncc(O)c1: N | 855
Nc1cncc([OH2+])c1: O | 735

CN(C)CNC(=O)CS

C[NH+](C)CNC(=O)CS: N | 969
CN(C)CNC(=[OH+])CS: O | 898

CC1CCCC1CN

CC1CCCC1C[NH3+]: N | 931